## Conformers of CCC(=O)[C@H](O)C(F)(F)F (computed, isolated molecules, atoms numbered as in the SMILES, hydrogens last, machine-learned potential, ±0.1 kcal/mol)

conformer,shape,relative energy (kcal/mol)
1,C1-C2-C3-O4 -10°; C2-C3-C5-O6 -178°; C3-C5-O6-H17 -4°; C3-C5-C7-F8 50°; hydrogen bond O6-H···O4 1.94 Å,0.00
2,C1-C2-C3-O4 -126°; C2-C3-C5-O6 -176°; C3-C5-O6-H17 -7°; C3-C5-C7-F8 52°; hydrogen bond O6-H···O4 1.94 Å,1.03
3,C1-C2-C3-O4 -82°; C2-C3-C5-O6 -164°; C3-C5-O6-H17 -13°; C3-C5-C7-F8 -66°; hydrogen bond O6-H···O4 1.97 Å,1.36
4,C1-C2-C3-O4 -4°; C2-C3-C5-O6 21°; C3-C5-O6-H17 178°; C3-C5-C7-F8 -66°,3.21